Calculated effects of one substituent (isolated molecules, 298.15 K, from a machine-learned potential, ±0.5 kcal/mol)

Bond dissociation enthalpy

substituent	molecule	product	bond dissociation enthalpy (kcal/mol)
dimethylamino	CN(C)c1cccc(OCS)c1	CN(C)c1[c]c(OCS)ccc1 + [H]	110.4
carbamoyl	NC(=O)c1cccc(OCS)c1	NC(=O)c1[c]c(OCS)ccc1 + [H]	110.8
benzyl	SCOc1cccc(Cc2ccccc2)c1	SCOc1[c]c(Cc2ccccc2)ccc1 + [H]	111.0
isopropyl	CC(C)c1cccc(OCS)c1	CC(C)c1[c]c(OCS)ccc1 + [H]	111.1
methyl	Cc1cccc(OCS)c1	Cc1[c]c(OCS)ccc1 + [H]	111.7
ethyl	CCc1cccc(OCS)c1	CCc1[c]c(OCS)ccc1 + [H]	111.7
H	SCOc1ccccc1	SCOc1[c]cccc1 + [H]	111.8
methoxy	COc1cccc(OCS)c1	COc1[c]c(OCS)ccc1 + [H]	112.1
ethynyl	C#Cc1cccc(OCS)c1	C#Cc1[c]c(OCS)ccc1 + [H]	113.0
bromo	SCOc1cccc(Br)c1	SCOc1[c]c(Br)ccc1 + [H]	113.0
trifluoromethyl	FC(F)(F)c1cccc(OCS)c1	FC(F)(F)c1[c]c(OCS)ccc1 + [H]	113.0
hydroxy	Oc1cccc(OCS)c1	Oc1[c]c(OCS)ccc1 + [H]	113.0
methoxycarbonyl	COC(=O)c1cccc(OCS)c1	COC(=O)c1[c]c(OCS)ccc1 + [H]	113.4
methylsulfonyl	CS(=O)(=O)c1cccc(OCS)c1	CS(=O)(=O)c1[c]c(OCS)ccc1 + [H]	113.4
carboxy	O=C(O)c1cccc(OCS)c1	O=C(O)c1[c]c(OCS)ccc1 + [H]	113.5
chloro	SCOc1cccc(Cl)c1	SCOc1[c]c(Cl)ccc1 + [H]	113.5
formyl	O=Cc1cccc(OCS)c1	O=Cc1[c]c(OCS)ccc1 + [H]	113.6
cyano	N#Cc1cccc(OCS)c1	N#Cc1[c]c(OCS)ccc1 + [H]	113.8
nitro	O=[N+]([O-])c1cccc(OCS)c1	O=[N+]([O-])c1[c]c(OCS)ccc1 + [H]	114.2
fluoro	Fc1cccc(OCS)c1	Fc1[c]c(OCS)ccc1 + [H]	114.6

substituent	molecule	product	bond dissociation enthalpy (kcal/mol)
tert-butyl	CC(C)(C)CC(N)(O)c1ccc(C#N)cc1	CC(C)(C)CC([NH])(O)c1ccc(C#N)cc1 + [H]	102.2
methoxymethyl	COCCC(N)(O)c1ccc(C#N)cc1	COCCC([NH])(O)c1ccc(C#N)cc1 + [H]	102.8
vinyl	C=CCC(N)(O)c1ccc(C#N)cc1	C=CCC([NH])(O)c1ccc(C#N)cc1 + [H]	102.8
methylthio	CSCC(N)(O)c1ccc(C#N)cc1	CSCC([NH])(O)c1ccc(C#N)cc1 + [H]	102.8
cyclopropyl	N#Cc1ccc(C(N)(O)CC2CC2)cc1	N#Cc1ccc(C([NH])(O)CC2CC2)cc1 + [H]	103.1
dimethylphosphino	CP(C)CC(N)(O)c1ccc(C#N)cc1	CP(C)CC([NH])(O)c1ccc(C#N)cc1 + [H]	103.2
H	CC(N)(O)c1ccc(C#N)cc1	CC([NH])(O)c1ccc(C#N)cc1 + [H]	103.4
carbamoyl	N#Cc1ccc(C(N)(O)CC(N)=O)cc1	N#Cc1ccc(C([NH])(O)CC(N)=O)cc1 + [H]	103.5

Proton affinity

substituent	molecule	product	proton affinity (kcal/mol)
cyano	C=CCOC(=O)NCC#N	C=CC[OH+]C(=O)NCC#N	175.4
chloro	C=CCOC(=O)NCCl	C=CC[OH+]C(=O)NCCl	177.3
trifluoromethyl	C=CCOC(=O)NCC(F)(F)F	C=CC[OH+]C(=O)NCC(F)(F)F	178.1
bromo	C=CCOC(=O)NCBr	C=CC[OH+]C(=O)NCBr	178.7
fluoro	C=CCOC(=O)NCF	C=CC[OH+]C(=O)NCF	180.4
mercapto	C=CCOC(=O)NCS	C=CC[OH+]C(=O)NCS	181.2
ethynyl	C#CCNC(=O)OCC=C	C#CCNC(=O)[OH+]CC=C	182.9
H	C=CCOC(=O)NC	C=CC[OH+]C(=O)NC	184.7
vinyl	C=CCNC(=O)OCC=C	C=CCNC(=O)[OH+]CC=C	185.9
methyl	C=CCOC(=O)NCC	C=CC[OH+]C(=O)NCC	186.3
ethyl	C=CCOC(=O)NCCC	C=CC[OH+]C(=O)NCCC	186.4
isopropyl	C=CCOC(=O)NCC(C)C	C=CC[OH+]C(=O)NCC(C)C	187.2
tert-butyl	C=CCOC(=O)NCC(C)(C)C	C=CC[OH+]C(=O)NCC(C)(C)C	187.6
cyclopropyl	C=CCOC(=O)NCC1CC1	C=CC[OH+]C(=O)NCC1CC1	187.6
hydroxy	C=CCOC(=O)NCO	C=CC[OH+]C(=O)NCO	187.9
methylthio	C=CCOC(=O)NCSC	C=CC[OH+]C(=O)NCSC	191.5
formyl	C=CCOC(=O)NCC=O	C=CC[OH+]C(=O)NCC=O	191.8
methoxy	C=CCOC(=O)NCOC	C=CC[OH+]C(=O)NCOC	192.6
benzyl	C=CCOC(=O)NCCc1ccccc1	C=CC[OH+]C(=O)NCCc1ccccc1	195.6
hydroxymethyl	C=CCOC(=O)NCCO	C=CC[OH+]C(=O)NCCO	200.2